**Bonds broken and formed, computed (gas phase, 298.15 K, bond dissociation enthalpies in kJ/mol, machine-learned potential, ±2 kJ/mol)**

O=[N+]([O-])CNCCO + Br -> O=[N+]([O-])CNCCBr + O; broken C-O in O=[N+]([O-])CNCCO 400, Br-H in Br 365; formed C-Br in O=[N+]([O-])CNCCBr 298, O-H in O 496; ΔH 765 - 794 = -29 kJ/mol